House of single atoms of O and P, P4O11, calculated

Start (Å):
O -3.31 -0.00 -0.04
O -0.21 -0.12 -0.02
P 1.39 0.03 0.04
P 3.04 -0.16 -0.02
O 3.30 1.13 -0.09
O 3.32 2.67 -0.01
O 3.36 4.31 0.08
P 2.36 5.51 -0.09
O 1.27 6.60 -0.02
O 0.22 7.75 -0.07
P -0.98 6.89 0.02
O -2.08 5.76 0.01
O -3.14 4.69 -0.01
O -3.37 3.19 -0.06
O -3.33 1.55 0.06

Relaxed: P4O7 and 2 O2
Energy released: 776 kcal/mol, ±2%

Relaxed positions (Å):
O -3.03 -0.17 -1.32
O -0.41 0.66 0.43
P 0.61 1.58 0.90
P 4.03 2.58 0.74
O 3.49 1.34 0.16
O 0.78 2.75 -0.27
O 2.97 3.79 0.51
P 1.72 4.00 -0.55
O 0.97 5.09 0.48
O -0.55 6.99 1.11
P -0.10 6.15 0.03
O -0.42 6.09 -1.39
O -2.87 3.93 -0.50
O -2.09 4.06 0.40
O -3.21 0.97 -0.97

Ladder of single atoms of C, C17

Start (Å):
C (-0.07, 0.02, 0.10); C (0.07, 1.32, 0.05); C (-0.00, 2.88, 0.08); C (-0.04, 4.13, 0.02); C (0.02, 5.52, 0.02); C (-0.09, 7.11, -0.00); C (0.03, 8.32, 0.05); C (2.99, -0.02, 0.07); C (2.89, 1.37, 0.02); C (2.98, 2.87, 0.01); C (3.03, 4.25, 0.12); C (2.81, 5.67, 0.07); C (2.96, 6.98, -0.07); C (2.88, 8.36, -0.02); C (1.49, 1.64, -0.17); C (1.47, 4.38, -0.06); C (1.46, 7.08, -0.07)

Relaxed: C17
Energy released: 18.3 eV, ±2%

Relaxed positions (Å):
C (0.21, 0.32, 0.12); C (0.15, 1.66, 0.13); C (-0.48, 2.91, 0.16); C (-0.66, 4.12, 0.10); C (0.18, 5.27, -0.04); C (0.18, 6.70, -0.13); C (-0.04, 8.03, -0.13); C (2.85, 0.37, -0.03); C (2.87, 1.71, -0.05); C (3.46, 2.97, -0.10); C (3.59, 4.20, -0.06); C (2.71, 5.31, 0.05); C (2.65, 6.75, 0.11); C (2.83, 8.08, 0.08); C (1.51, 1.23, 0.04); C (1.45, 4.78, 0.01); C (1.41, 7.47, -0.02)